Proton affinities (computed, isolated molecules, 298.15 K, from a machine-learned potential, ±0.5 kcal/mol):

CN=C(C)c1ccc([N+](=O)[O-])cc1:

ion formed	atom	proton affinity (kcal/mol)
C[NH+]=C(C)c1ccc([N+](=O)[O-])cc1	N	224.1

CN=C(C)c1ccco1:

ion formed	atom	proton affinity (kcal/mol)
C[NH+]=C(C)c1ccco1	N	236.5

CN=C(C)c1cccs1:

ion formed	atom	proton affinity (kcal/mol)
C[NH+]=C(C)c1cccs1	N	233.4

CN=C(C)c1ccncc1:

ion formed	atom	proton affinity (kcal/mol)
CN=C(C)c1cc[nH+]cc1	N	228.2
C[NH+]=C(C)c1ccncc1	N	226.1